Bonds broken and formed (calculated, gas phase, 298.15 K, bond dissociation enthalpies in kcal/mol, from a machine-learned potential, ±0.5 kcal/mol)

NCCOC(=O)NCBr + OO → NCO + O=C(NCBr)OCO
Broken: C-C in NCCOC(=O)NCBr 83.3, O-O in OO 50.1
Formed: C-O in NCO 92.4, C-O in O=C(NCBr)OCO 101.5
ΔH = 133.4 - 193.9 = -60.5 kcal/mol

NCCOC(=O)NCC(=O)O + BrBr → O=C(O)CNC(=O)OCBr + NCBr
Broken: C-C in NCCOC(=O)NCC(=O)O 82.7, Br-Br in BrBr 46.0
Formed: C-Br in O=C(O)CNC(=O)OCBr 67.9, C-Br in NCBr 68.1
ΔH = 128.7 - 136.0 = -7.3 kcal/mol